Computed electron affinities of radicals (isolated molecules, 298.15 K, machine-learned potential, ±0.03 eV):

| radical | anion | electron affinity (eV) |
| --- | --- | --- |
| [C]#Cc1ccc2ccc(N(C)C)nc2c1 | [C-]#Cc1ccc2ccc(N(C)C)nc2c1 | 3.216 |